Acidities, computed (gas phase, 298.15 K, from a machine-learned potential, ±0.5 kcal/mol):

CCNc1cccc(C(=O)O)c1:

ion formed: atom; deprotonation enthalpy (kcal/mol)
CCNc1cccc(C(=O)[O-])c1: O; 342.1
CC[N-]c1cccc(C(=O)O)c1: N; 357.3

CCNc1cccc(C(C)(C)C)c1:

CC[N-]c1cccc(C(C)(C)C)c1: N; 363.4

CCNc1cccc(C)c1:

CC[N-]c1cccc(C)c1: N; 364.3

CCNc1cccc(C2CC2)c1:

CC[N-]c1cccc(C2CC2)c1: N; 363.5

CCNc1cccc(C=O)c1:

CC[N-]c1cccc(C=O)c1: N; 355.3

CCNc1cccc(CC)c1:

CC[N-]c1cccc(CC)c1: N; 364.0